**Enthalpies of isomers, calculated (gas phase, 298.15 K)**

C20H31N3O (±4 kJ/mol):

isomer: ΔH relative to the lowest isomer listed (kJ/mol)
- CN[C@H]1C[C@H](CN2CCCCC2)CC[C@@H]1NC(=O)c1ccccc1: 0
- C[C@]1(NC[C@H]2C[C@H](CO)C[C@H]2C#N)CCC[C@H]2CC[C@@H](C#N)[C@@H]2C1: 57
- CN[C@H]1CC[C@H](C#N)[C@]2(O[C@H]3CCC[C@@H]3C)CC[C@H](C#N)C[C@H]2C1: 89
- C(=C\N1CCCC[C@H]1OC[C@]12CCCC[C@H]1CCC2)/c1cc[nH]n1: 118
- CC(C)[C@H]1C[C@@H](/C=N/[C@@H]2CCCc3ncncc3CC2)[C@@H]1CCO: 133
- CN([C@H]1CCC[C@H](NCc2ccccc2)[C@H]2C[C@H]21)[C@@H]1CCNCO1: 224

C8H7N (±1.7 kJ/mol):

- Cc1cccc(C#N)c1: 0
- N#CCc1ccccc1: 16
- [C-]#[N+]Cc1ccccc1: 113
- CC#Cc1ccncc1: 154
- C#CCC(=C)/C=C/C#N: 280

C16H17N (±3 kJ/mol):

- c1ccc([C@H]2CC[C@@H](c3ccncc3)C2)cc1: 0
- Nc1ccc([C@H]2CC[C@@H]2c2ccccc2)cc1: 42
- Cc1ccc([C@H]2CC[C@@H]2c2ccncc2)cc1: 59
- c1ccc(C[C@H]2CC[C@@H]2c2ccncc2)cc1: 65
- N#Cc1ccc(/C=C(/C2CCC2)C2CC2)cc1: 215

C7H12F2N2 (±2 kJ/mol):

- FC(F)[C@H]1CC[C@H]2NC[C@H]2N1: 0
- C=C[C@H](CN)N/C=C/C(F)F: 19
- C=C[C@H](N/C=C\CN)C(F)F: 37

C5H5F3N2O3 (±1 kJ/mol):

- NC(=O)CC(=O)/N=C/OC(F)(F)F: 0
- NC(=O)CC(=O)/N=C\OC(F)(F)F: 4

C10H12ClN3O2 (±3 kJ/mol):

- NC(=O)[C@H](N)C(=O)NCc1ccc(Cl)cc1: 0
- CC(C)[C@](Cl)(Nc1cocc1C#N)C(N)=O: 161
- CC(C)(C)[C@](O)(Cl)c1nncc2oncc12: 329

C4H11BFNO2 (±1.7 kJ/mol):

- CN(C)[C@H](F)CB(O)O: 0
- NC[C@H](CF)CB(O)O: 5

C13H22N4O3S3 (±1.4 kJ/mol):

- C[C@H](S)N1CCC[C@H]2CS[C@](Nc3ncco3)(S(N)(=O)=O)C[C@H]21: 0
- C[C@H](S)N1CCC[C@H]2CS[C@@](Nc3ncco3)(S(N)(=O)=O)C[C@H]21: 5
- C[C@H](S)N1CCC[C@H]2CS[C@@](Nc3ncco3)(S(N)(=O)=O)C[C@@H]21: 9
- C[C@H](S)N1CCC[C@@H]2CS[C@](Nc3ncco3)(S(N)(=O)=O)C[C@H]21: 12